## Calculated isomers (isolated molecules, 298.15 K)

### C4H5NO (±0.16 kcal/mol)

| isomer | enthalpy above the lowest of these (kcal/mol) |
| --- | --- |
| C#CC/C=N/O | 0.5 |
| C#CC/C=N\O | 0.0 |

### C5H9NOS (±0.18 kcal/mol)

| isomer | enthalpy above the lowest of these (kcal/mol) |
| --- | --- |
| CS[N@]1C[C@@H]1C(C)=O | 2.3 |
| CS[N@]1C[C@H]1C(C)=O | 0.0 |

### C11H10O3 (±0.2 kcal/mol)

| isomer | enthalpy above the lowest of these (kcal/mol) |
| --- | --- |
| O=C(O)CC(=O)/C=C\c1ccccc1 | 3.9 |
| O=C(O)CC(=O)/C=C/c1ccccc1 | 0.0 |

### C20H22O2S (±0.3 kcal/mol)

| isomer | enthalpy above the lowest of these (kcal/mol) |
| --- | --- |
| O=C(c1ccc2ccccc2c1)[C@H]1CCS[C@@H]2CCOCC[C@H]21 | 4.5 |
| O=C(c1ccc2ccccc2c1)[C@H]1CCS[C@H]2CCOCC[C@H]21 | 1.6 |
| O=C(c1ccc2ccccc2c1)[C@H]1CCS[C@H]2CCOCC[C@@H]21 | 0.9 |
| O=C(c1ccc2ccccc2c1)[C@H]1CCS[C@@H]2CCOCC[C@@H]21 | 0.0 |